Reaction energies (calculated, isolated molecules, 298.15 K, ±3 kJ/mol)

reaction: type | reaction enthalpy (kJ/mol) | Gibbs energy of reaction (kJ/mol)
c1n[nH]c2c1CCC1CCNCC21 + ClCl (chlorine) -> ClC1CNCC2c3[nH]ncc3CCC12 + Cl (hydrogen chloride): chlorination of a saturated carbon | -132.1 | -129.3
c1n[nH]c2c1CCCO2 + ClCl (chlorine) -> Clc1n[nH]c2c1CCCO2 + Cl (hydrogen chloride): chlorination of the aromatic ring | -121.9 | -120.2
c1n[nH]c2c1CNCS2 + ClCl (chlorine) -> Clc1n[nH]c2c1CNCS2 + Cl (hydrogen chloride): chlorination of the aromatic ring | -120.3 | -118.5
c1n[nH]c2c1CSCN2 + O[N+](=O)[O-] (nitric acid) -> O=[N+]([O-])c1n[nH]c2c1CSCN2 + O (water): nitration of the aromatic ring with nitric acid | -118.0 | -112.2